# Calculated geometry (isolated molecules, Å, at the energy minimum)

## OC[C@H]1C[C@H](c2ccccc2)CO1, C11H14O2

Rotational constants (GHz): 2.220, 0.391, 0.373

27
OC[C@H]1C[C@H](c2ccccc2)CO1 C11H14O2
C -3.5547 0.8367 0.1770
C -2.7198 -0.4446 2.0294
H 0.0411 0.5433 -1.4443
C 0.0892 -0.0013 -0.5001
H 4.3527 -0.2583 -1.1546
H -2.8735 -0.9151 2.9903
C -1.2509 0.0824 0.1757
C 1.2790 0.5335 0.3120
H 2.9129 -0.8595 0.7086
H 0.3912 -2.0773 0.0537
H 1.0991 0.4065 1.3784
H -2.1469 1.2304 -1.3941
O 3.0354 1.0969 -2.0066
H -4.3588 1.3695 -0.3107
H 3.9732 1.1960 -0.2185
C -3.7652 0.2341 1.4106
C 3.5535 0.4323 -0.8716
C -1.4753 -0.5180 1.4173
H -0.6715 -1.0458 1.9146
C 0.5598 -1.4204 -0.8074
H 1.4531 1.5891 0.1160
C -2.3068 0.7579 -0.4335
C 2.4704 -0.3295 -0.1414
O 1.9463 -1.2882 -1.0686
H 0.0890 -1.8597 -1.6839
H 2.6105 0.4160 -2.5359
H -4.7331 0.2931 1.8876

## OC[C@H]1C[C@@H](c2ccccc2)CO1, C11H14O2

Rotational constants (GHz): 2.050, 0.407, 0.377

27
OC[C@H]1C[C@@H](c2ccccc2)CO1 C11H14O2
C -1.4039 -1.0621 -1.8387
H -1.7992 -0.1149 0.6815
H -0.6964 -2.1407 -0.0788
H -0.0447 1.4965 -1.1960
C 2.0442 1.1697 3.1920
C -0.8506 -1.6432 -3.1237
C 0.1778 0.4218 1.2373
C -0.8326 0.0318 0.1938
O -1.5520 0.3535 -2.0361
H -1.6922 1.8647 -0.6526
H -1.2403 0.4178 2.8429
H -2.3934 -1.4910 -1.6484
H -0.6531 -2.7071 -2.9975
C -1.0095 1.0603 -0.9223
C 2.4412 1.0106 1.8674
C 1.5161 0.6394 0.9001
H 0.5404 -1.2053 -0.9364
C 0.7171 0.9542 3.5398
H 0.1833 -0.0906 -3.5405
C -0.2070 0.5843 2.5667
H 2.7644 1.4578 3.9443
H -1.5900 -1.5224 -3.9197
H 3.4723 1.1756 1.5881
H 0.3987 1.0730 4.5658
C -0.5039 -1.2184 -0.6232
O 0.3725 -1.0315 -3.4804
H 1.8409 0.5162 -0.1253

## C1CSCC[C@H]2C[C@H]3CCOC[C@H]3C[C@H]2C1, C14H24OS

Rotational constants (GHz): 1.031, 0.273, 0.245

40
C1CSCC[C@H]2C[C@H]3CCOC[C@H]3C[C@H]2C1 C14H24OS
H 1.0270 2.3574 -2.0903
C -0.1631 -0.6397 1.1361
C 1.3151 -0.5931 0.7553
H -2.2598 -3.2559 1.9644
C -3.6825 -0.9292 -0.5371
H -3.8228 -0.3531 0.3773
H 1.8779 -1.2753 1.3992
H -1.9652 0.4091 0.7586
C 3.6399 0.8101 -0.9375
H 3.9226 0.0818 1.0654
H 4.6905 0.9798 -1.1635
C 3.3841 0.8862 0.5580
H 1.7527 1.1229 1.9260
H 1.4422 2.8108 0.2596
H -0.9186 -1.2597 -1.2553
C -0.6386 -2.0947 1.1581
H -0.5593 2.1503 1.2531
C -2.7606 -0.2173 -1.5245
C -2.1314 -2.3304 1.4037
H 3.7868 1.8339 0.9218
H -2.8800 -0.6749 -2.5081
O 2.9162 1.8116 -1.6310
H -0.0816 -2.5960 1.9546
C 1.1183 1.7985 -0.0031
H 1.4315 -0.9699 -0.2656
H -0.2440 -0.2557 2.1619
C 1.5226 1.6168 -1.4627
C -0.9996 0.3048 0.2584
H -4.6702 -1.0467 -0.9819
S -3.1854 -2.6001 -0.0516
H -0.7460 0.3501 -1.9027
H -0.9293 2.3457 -0.4474
C 1.8909 0.8146 0.8836
H 1.2594 0.6219 -1.8361
H -0.3525 -2.5988 0.2325
H 3.3629 -0.1765 -1.3304
H -3.1075 0.8175 -1.6146
C -0.3878 1.7144 0.2640
H -2.5749 -1.5358 2.0072
C -1.2798 -0.2355 -1.1555